Calculated reaction enthalpies from bond strengths (gas phase, 298.15 K, bond dissociation enthalpies in kcal/mol, from a machine-learned potential, ±0.5 kcal/mol)

COC(=O)c1cnccc1C(C)C + O → CC(C)O + COC(=O)c1cccnc1
Broken: C-C in COC(=O)c1cnccc1C(C)C 99.9, O-H in O 118.6
Formed: C-O in CC(C)O 95.4, C-H in COC(=O)c1cccnc1 113.4
ΔH = 218.5 - 208.8 = 9.7 kcal/mol

CC(=O)N(C)CC(N)=O + C → CN(C)CC(N)=O + CC=O
Broken: N-C in CC(=O)N(C)CC(N)=O 90.2, C-H in C 104.7
Formed: N-C in CN(C)CC(N)=O 78.0, C-H in CC=O 89.1
ΔH = 194.9 - 167.1 = 27.8 kcal/mol